**Bond dissociation enthalpy by substituent, calculated (gas phase, 298.15 K, from a machine-learned potential, ±0.4 kcal/mol)**

substituent: molecule | product | bond dissociation enthalpy (kcal/mol)
hydroxy: CN(CS(C)(=O)=O)C(=O)CO | CN([C]=O)CS(C)(=O)=O + [CH2]O | 85.8
methylthio: CSCC(=O)N(C)CS(C)(=O)=O | [CH2]SC + CN([C]=O)CS(C)(=O)=O | 80.2
cyclopropyl: CN(CS(C)(=O)=O)C(=O)CC1CC1 | CN([C]=O)CS(C)(=O)=O + [CH2]C1CC1 | 84.7
isopropyl: CC(C)CC(=O)N(C)CS(C)(=O)=O | [CH2]C(C)C + CN([C]=O)CS(C)(=O)=O | 88.1
methoxycarbonyl: COC(=O)CC(=O)N(C)CS(C)(=O)=O | [CH2]C(=O)OC + CN([C]=O)CS(C)(=O)=O | 83.2
methyl: CCC(=O)N(C)CS(C)(=O)=O | [CH2]C + CN([C]=O)CS(C)(=O)=O | 87.3
acetamido: CC(=O)NCC(=O)N(C)CS(C)(=O)=O | [CH2]NC(C)=O + CN([C]=O)CS(C)(=O)=O | 82.4
methylsulfonyl: CN(CS(C)(=O)=O)C(=O)CS(C)(=O)=O | CN([C]=O)CS(C)(=O)=O + [CH2]S(C)(=O)=O | 90.3
bromo: CN(CS(C)(=O)=O)C(=O)CBr | CN([C]=O)CS(C)(=O)=O + [CH2]Br | 84.4
chloro: CN(CS(C)(=O)=O)C(=O)CCl | CN([C]=O)CS(C)(=O)=O + [CH2]Cl | 82.6
hydroxymethyl: CN(CS(C)(=O)=O)C(=O)CCO | CN([C]=O)CS(C)(=O)=O + [CH2]CO | 90.4
benzyl: CN(CS(C)(=O)=O)C(=O)CCc1ccccc1 | CN([C]=O)CS(C)(=O)=O + [CH2]Cc1ccccc1 | 90.0
ethynyl: C#CCC(=O)N(C)CS(C)(=O)=O | C#C[CH2] + CN([C]=O)CS(C)(=O)=O | 74.9
fluoro: CN(CS(C)(=O)=O)C(=O)CF | CN([C]=O)CS(C)(=O)=O + [CH2]F | 85.0
tert-butyl: CN(CS(C)(=O)=O)C(=O)CC(C)(C)C | CN([C]=O)CS(C)(=O)=O + [CH2]C(C)(C)C | 87.2
dimethylamino: CN(C)CC(=O)N(C)CS(C)(=O)=O | [CH2]N(C)C + CN([C]=O)CS(C)(=O)=O | 78.7
phenyl: CN(CS(C)(=O)=O)C(=O)Cc1ccccc1 | CN([C]=O)CS(C)(=O)=O + [CH2]c1ccccc1 | 75.7
acetyl: CC(=O)CC(=O)N(C)CS(C)(=O)=O | [CH2]C(C)=O + CN([C]=O)CS(C)(=O)=O | 81.8
cyano: CN(CS(C)(=O)=O)C(=O)CC#N | CN([C]=O)CS(C)(=O)=O + [CH2]C#N | 77.4
carbamoyl: CN(CS(C)(=O)=O)C(=O)CC(N)=O | CN([C]=O)CS(C)(=O)=O + [CH2]C(N)=O | 85.7

silyl: OC(O)C[SiH3] | [OH] + O[CH]C[SiH3] | 99.3
methoxycarbonyl: COC(=O)CC(O)O | COC(=O)C[CH]O + [OH] | 99.3
tert-butyl: CC(C)(C)CC(O)O | CC(C)(C)C[CH]O + [OH] | 98.6
acetoxy: CC(=O)OCC(O)O | CC(=O)OC[CH]O + [OH] | 95.6
methylthio: CSCC(O)O | CSC[CH]O + [OH] | 98.7
4-(trifluoromethyl)phenyl: OC(O)Cc1ccc(C(F)(F)F)cc1 | [OH] + O[CH]Cc1ccc(C(F)(F)F)cc1 | 100.5
phenyl: OC(O)Cc1ccccc1 | [OH] + O[CH]Cc1ccccc1 | 100.2
allyl: C=CCCC(O)O | C=CCC[CH]O + [OH] | 99.8
dimethylphosphino: CP(C)CC(O)O | CP(C)C[CH]O + [OH] | 99.6
propynyl: CC#CCC(O)O | CC#CC[CH]O + [OH] | 99.9
aminomethyl: NCCC(O)O | NCC[CH]O + [OH] | 98.9
cyanomethyl: N#CCCC(O)O | N#CCC[CH]O + [OH] | 99.7
trifluoromethyl: OC(O)CC(F)(F)F | [OH] + O[CH]CC(F)(F)F | 98.2
ethyl: CCCC(O)O | CCC[CH]O + [OH] | 100.3
hydroxymethyl: OCCC(O)O | O[CH]CCO + [OH] | 99.2
acetamido: CC(=O)NCC(O)O | CC(=O)NC[CH]O + [OH] | 98.2
4-cyanophenyl: N#Cc1ccc(CC(O)O)cc1 | N#Cc1ccc(C[CH]O)cc1 + [OH] | 100.5
trifluoromethoxy: OC(O)COC(F)(F)F | [OH] + O[CH]COC(F)(F)F | 98.8
4-aminophenyl: Nc1ccc(CC(O)O)cc1 | Nc1ccc(C[CH]O)cc1 + [OH] | 100.2
nitro: O=[N+]([O-])CC(O)O | O=[N+]([O-])C[CH]O + [OH] | 97.5

H: Nc1cccnc1 (3-aminopyridine) | Nc1cc[c]nc1 + [H] | 108.4
methylthio: CSc1ncccc1N | CSc1n[c]ccc1N + [H] | 108.8
vinyl: C=Cc1ncccc1N | C=Cc1n[c]ccc1N + [H] | 107.6
tert-butyl: CC(C)(C)c1ncccc1N | CC(C)(C)c1n[c]ccc1N + [H] | 107.4
formyl: Nc1cccnc1C=O | Nc1cc[c]nc1C=O + [H] | 108.5
methylsulfonyloxy: CS(=O)(=O)Oc1ncccc1N | CS(=O)(=O)Oc1n[c]ccc1N + [H] | 110.1
phosphonooxy: Nc1cccnc1OP(=O)(O)O | Nc1cc[c]nc1OP(=O)(O)O + [H] | 111.4
phenyl: Nc1cccnc1-c1ccccc1 | Nc1cc[c]nc1-c1ccccc1 + [H] | 107.9
trifluoromethyl: Nc1cccnc1C(F)(F)F | Nc1cc[c]nc1C(F)(F)F + [H] | 109.1
hydroxymethyl: Nc1cccnc1CO | Nc1cc[c]nc1CO + [H] | 109.0
trifluoromethoxy: Nc1cccnc1OC(F)(F)F | Nc1cc[c]nc1OC(F)(F)F + [H] | 110.2
hydroxy: Nc1cccnc1O | Nc1cc[c]nc1O + [H] | 109.9
difluoromethyl: Nc1cccnc1C(F)F | Nc1cc[c]nc1C(F)F + [H] | 109.2
dimethylamino: CN(C)c1ncccc1N | CN(C)c1n[c]ccc1N + [H] | 108.3
methoxy: COc1ncccc1N | COc1n[c]ccc1N + [H] | 109.4
nitrooxy: Nc1cccnc1O[N+](=O)[O-] | Nc1cc[c]nc1O[N+](=O)[O-] + [H] | 109.6
chloro: Nc1cccnc1Cl | Nc1cc[c]nc1Cl + [H] | 109.4
aminomethyl: NCc1ncccc1N | NCc1n[c]ccc1N + [H] | 108.4